**Isomers (calculated, isolated molecules, 298.15 K, from a machine-learned potential, ±0.3 kcal/mol)**

C15H22BClO3

isomer: ΔH relative to the lowest isomer listed (kcal/mol)
CCO[C@H]1CCCC[C@@H]1Cc1ccc(Cl)c(B(O)O)c1: 0.0
CCO[C@H]1CCCC[C@H]1Cc1ccc(Cl)c(B(O)O)c1: 2.1

C8H15NO2

C/N=C(\CC(=O)O)C(C)(C)C: 0.0
C/N=C(/CC(=O)O)C(C)(C)C: 3.3

C16H28O2

CC(C)[C@H]1CC[C@H](/C=C(/O)[C@H]2OCCC[C@@H]2C)C1: 0.0
CC(C)[C@H]1CC[C@@H](/C=C(/O)[C@H]2OCCC[C@H]2C)C1: 0.9
CC(C)[C@H]1CC[C@H](/C=C(\O)[C@H]2OCCC[C@@H]2C)C1: 3.1
CC(C)[C@H]1CC[C@H](/C=C(\O)[C@H]2OCCC[C@H]2C)C1: 3.7

C10H10F3NO5

O=C/C(=N/O)[C@]1(C(F)(F)F)[C@@H](/C=C/C(=O)O)C[C@H]1O: 0.0
O=C/C(=N/O)[C@]1(C(F)(F)F)[C@H](O)C[C@H]1/C=C/C(=O)O: 0.9
O=C/C(=N/O)[C@]1(C(F)(F)F)[C@@H](/C=C\C(=O)O)C[C@H]1O: 1.0
O=C/C(=N/O)[C@]1(C(F)(F)F)[C@H](O)C[C@H]1/C=C\C(=O)O: 3.6